# Calculated tautomeric equilibria (gas phase, 298.15 K, machine-learned potential, ±0.3 kcal/mol)

tautomer A,tautomer B,ΔH (A to B) (kcal/mol),ΔG (A to B) (kcal/mol)
CNC(O)=C(N)O,CNC(=O)C(N)O,-30.0,-30.0
CNC(O)C(=N)O,CNC(=O)C(N)O,-14.1,-15.3
CN=C(O)C(N)O,CNC(=O)C(N)O,-13.1,-13.4
CNC(O)C(N)=O,CNC(=O)C(N)O,-1.8,-2.6
CNC(O)C(=N)S,CNC(=O)C(N)S,-19.8,-20.7
CNC(O)=C(N)S,CNC(=O)C(N)S,-18.6,-19.3
CNC(O)C(N)=S,CNC(=O)C(N)S,-7.9,-9.3
CN=C(O)C(N)S,CNC(=O)C(N)S,-13.7,-14.1
CNC(O)=C(N)S(C)=O,CNC(=O)C(N)S(C)=O,-24.7,-25.0
CNC(O)C(=N)S(C)=O,CNC(=O)C(N)S(C)=O,-26.2,-26.5
CN=C(O)C(N)S(C)=O,CNC(=O)C(N)S(C)=O,-12.4,-12.8
CN=C(O)C(N)SC,CNC(=O)C(N)SC,-13.4,-13.8
CNC(O)=C(N)SC,CNC(=O)C(N)SC,-18.8,-19.1
CNC(O)C(=N)SC,CNC(=O)C(N)SC,-19.6,-20.5